# Enthalpies of isomers, computed (gas phase, 298.15 K)

## C13H26BNO3 (±1.2 kJ/mol)

isomer: relative enthalpy (kJ/mol)
- C=C(CC)[C@]1(C(C)C)C[C@@H](N(C)C)O[C@H]1B(O)O: 20
- C=C(CC)[C@]1(C(C)C)C[C@H](N(C)C)O[C@H]1B(O)O: 15
- C=C(CC)[C@]1(C(C)C)C[C@@H](N(C)C)O[C@@H]1B(O)O: 14
- C=C(CC)[C@]1(C(C)C)C[C@H](N(C)C)O[C@@H]1B(O)O: 0

## C14H27NO2S (±1.2 kJ/mol)

- CCO[C@](C)([C@H]1CCCOC1)N1CSC[C@H](C)C1: 11
- CCO[C@](C)([C@@H]1CCCOC1)N1CSC[C@H](C)C1: 7
- CCO[C@](C)([C@H]1CCCOC1)N1CSC[C@@H](C)C1: 0

## C6H11BO2 (±0.8 kJ/mol)

- OB(O)[C@H]1C[C@H]2CC[C@H]21: 1
- OB(O)[C@H]1C[C@@H]2CC[C@@H]21: 0

## C12H19N5O2 (±1.2 kJ/mol)

- CO[C@H]1[C@H](NC(C)=O)NCC[C@H]1/C=C/n1cnnc1: 9
- CO[C@H]1[C@H](NC(C)=O)NCC[C@@H]1/C=C/n1cnnc1: 3
- CO[C@H]1[C@H](NC(C)=O)NCC[C@H]1/C=C\n1cnnc1: 2
- CO[C@H]1[C@H](NC(C)=O)NCC[C@@H]1/C=C\n1cnnc1: 0

## C15H19N3O3S (±1.3 kJ/mol)

- C/C=C\c1cc(S(N)(=O)=O)[nH]c1C#CNC(=O)C1CCCC1: 7
- C/C=C/c1cc(S(N)(=O)=O)[nH]c1C#CNC(=O)C1CCCC1: 0

## C3H5BrClN (±0.7 kJ/mol)

- ClC[N@]1C[C@@H]1Br: 16
- ClC[N@]1C[C@H]1Br: 0

## C10H19Br (±2 kJ/mol)

- CC(C)[C@H](Br)CCC1CCC1: 105
- C=CC[C@H](Br)CCC(C)(C)C: 82
- C=C(C)CC[C@H](Br)C(C)(C)C: 68
- CC(C)(C)[C@@H]1CC[C@@H](Br)CC1: 1
- CC(C)(C)[C@H]1CCC[C@@H](Br)C1: 0

## C11H13BrO2S (±1 kJ/mol)

- C[C@H]1Cc2cscc2CC[C@]1(Br)C(=O)O: 8
- C[C@H]1Cc2cscc2CC[C@@]1(Br)C(=O)O: 0